# Calculated geometry (gas phase, Å, at the energy minimum)

## CC(C)(C)[C@@H]1CC[C@H]2[C@H]3CCCCC[C@@]321, C15H26

41
CC(C)(C)[C@@H]1CC[C@H]2[C@H]3CCCCC[C@@]321
C 2.4369 1.3399 0.0372
H 2.7902 0.1327 -2.4452
C -1.9498 -1.1457 2.3092
H -1.1821 -2.2471 -0.8413
H -0.6263 2.6370 -1.3969
H -1.0759 -1.5022 2.8582
C -0.6939 2.4356 0.8220
H -3.6843 -0.8247 0.2587
H 0.6608 1.3618 2.1131
H -1.7735 2.5932 0.8081
H -0.9348 -0.8262 -2.0621
H -0.2364 3.3515 1.1989
C -0.3060 -0.0150 0.7427
C 1.1667 1.5352 -0.7477
C 1.1860 -1.2319 -1.8857
C 2.5936 -0.6287 -1.6855
H 2.5327 -0.7847 0.4521
H 1.4346 1.6482 -1.7915
H 1.1933 -1.7930 -2.8238
H 3.2975 -1.4378 -1.8934
H -3.0256 0.7557 0.6702
H -1.0072 1.1018 2.5150
H -2.2904 -2.8691 0.3680
C -1.6041 -0.8773 0.8375
C 2.9411 -0.0872 -0.2825
C 0.0051 0.5757 -0.6514
H -2.7184 -1.9177 2.3657
H 0.0817 0.4024 -2.7656
H 4.0253 -0.1182 -0.1567
H 1.0313 -1.9705 -1.0947
H 3.1767 2.0756 -0.2864
C -0.3257 1.2204 1.6789
H -0.5667 -2.7792 0.7208
H -2.3392 -0.2671 2.8191
H 2.3277 1.4618 1.1122
H 0.5027 -0.6788 1.0651
C -1.3922 -2.2668 0.2223
C -0.0125 -0.2667 -1.9062
H -2.6221 0.0129 -0.8770
C -0.2176 2.0850 -0.5596
C -2.7994 -0.1907 0.1782

Rotational constants (GHz): 0.881, 0.541, 0.443

## CC(C)(C)[C@@H]1CC[C@@H]2CC[C@H](CSC3CCCCCC3)[C@@H]2N1, C20H37NS

59
CC(C)(C)[C@@H]1CC[C@@H]2CC[C@H](CSC3CCCCCC3)[C@@H]2N1
C 1.2829 1.7320 -1.5738
H 1.9318 -1.4032 -1.7864
H -4.7776 1.4515 2.1020
H -6.8033 0.7523 1.1402
H 5.3717 -0.5162 -0.3658
H 0.9413 0.4469 2.2608
H -5.5055 0.4131 3.2943
H 5.3449 -1.8793 0.7480
H 1.8144 3.7968 -1.1198
H -4.3601 0.2787 -1.6770
H 3.5657 -3.6428 0.5886
C 2.6367 -0.8142 -1.1692
H 2.6376 1.9564 -3.2390
C 2.8976 -2.8290 0.3048
C -6.0892 -0.0596 1.2942
H -0.7361 1.9232 0.1916
H -6.6581 -0.8870 1.7237
H 2.9941 2.6190 -0.5723
H 4.9537 -3.3813 -1.3027
H 4.9176 -1.9678 -2.3482
C 1.2246 2.6842 0.6881
H 3.9710 0.8301 -1.4880
C 4.7208 -1.1327 0.2540
H -6.3506 -0.5009 -0.7822
H -5.1974 -1.5434 0.0056
C -3.0041 -0.1453 -0.0974
H 0.7242 3.6056 0.9849
C -0.0105 0.8080 1.8674
C 3.2600 0.2440 -2.0721
H -2.9261 -1.2185 -0.2948
H -3.3259 -0.3398 3.3604
C 1.9269 2.8057 -0.6811
H -2.2195 0.3283 -0.6900
C 3.6441 -1.8257 -0.5799
C 4.3047 -2.6078 -1.7152
H -3.9524 -1.4689 2.1815
H 2.5362 -2.3777 1.2294
C -5.0439 0.4108 2.3057
H 1.5710 0.5675 -3.3494
N 1.9165 -0.1210 -0.0997
S -1.0732 -0.6578 1.7993
H 0.3944 2.1636 -2.0446
C -5.5336 -0.5054 -0.0592
H 1.9507 2.4439 1.4649
C 0.7927 0.6725 -0.5886
C 0.2191 1.5227 0.5469
H 1.5371 -0.8143 0.5332
H 2.0453 -3.2607 -0.2236
H -2.5627 1.1668 1.5505
H -0.4192 1.4989 2.6070
C 2.1825 1.1523 -2.6562
H 0.0254 0.0338 -1.0485
H 4.2713 -0.4972 1.0156
H 3.8113 -0.2276 -2.8851
C -2.6883 0.0935 1.3778
H -4.5187 1.3915 -0.3396
C -4.3709 0.3360 -0.5872
C -3.7506 -0.4083 2.3592
H 3.5573 -3.0965 -2.3434

Rotational constants (GHz): 0.458, 0.123, 0.116